Conformers of O/N=C/[C@@H]1CCO[C@@H]2SCC[C@@H]12 (calculated, gas phase, atoms numbered as in the SMILES, hydrogens last, ±0.4 kJ/mol):

conformer,shape,ΔE (kJ/mol)
1,H13-O1-N2-C3 -180°; N2-C3-C4-C5 -123°; C3 on C4 equatorial; S9 on C8 equatorial; C11 on C12 equatorial,0.00
2,H13-O1-N2-C3 -180°; N2-C3-C4-C5 112°; C3 on C4 equatorial; S9 on C8 equatorial; C11 on C12 equatorial,2.15
3,H13-O1-N2-C3 180°; N2-C3-C4-C5 5°; C3 on C4 equatorial; S9 on C8 equatorial; C11 on C12 equatorial,2.93